## Car of single atoms of H, Na and O, Na8H8O9, calculated

Start (Å):
O (-5.38, 0.06, 0.04); Na (-2.25, 0.13, -0.03); O (-0.66, 0.03, -0.05); H (0.92, 0.05, 0.04); Na (2.54, -0.18, 0.02); O (4.09, -0.04, -0.07); H (5.42, 0.17, -0.09); Na (5.45, 1.97, 0.08); O (4.14, 2.26, -0.01); H (2.50, 2.33, 0.00); Na (1.93, 3.82, -0.00); O (0.74, 4.33, -0.05); H (-0.98, 4.43, -0.01); Na (-2.33, 4.06, 0.05); O (-3.03, 2.55, 0.05); H (-4.46, 2.15, -0.05); Na (-5.37, 1.60, -0.06); O (-1.74, -1.70, -0.01); H (-4.61, -1.49, -0.11); Na (-4.02, -2.91, 0.02); O (-2.39, -2.89, -0.01); H (4.79, -1.71, -0.09); Na (1.75, -1.58, 0.04); O (2.55, -2.95, 0.01); H (3.99, -2.84, -0.03)

Relaxed: Na8H8O9
Energy released: 6690 kJ/mol, ±2%

Heated to 2200 K, 1.5 ps at each temperature: Na8H6O8 and H2O (water)

* * *

## Spring of single atoms of C, H and S, C12H6S6

Start (Å):
C 1.55 1.22 0.17
S 0.50 2.02 0.52
C -0.75 1.80 0.78
H -1.70 0.95 1.01
C -1.89 -0.33 1.37
C -1.48 -1.23 1.64
C -0.47 -1.94 1.95
H 0.89 -1.75 2.13
H 1.77 -0.95 2.42
H 2.04 0.44 2.71
C 1.38 1.45 2.94
C 0.24 1.99 3.15
C -0.99 1.75 3.55
C -1.99 0.71 3.75
S -1.97 -0.44 3.99
S -1.16 -1.49 4.38
H -0.03 -2.13 4.72
S 1.16 -1.56 4.85
S 1.80 -0.46 5.05
C 1.91 0.76 5.43
H 0.99 1.59 5.53
S -0.15 1.92 6.00
C -1.26 1.43 6.22
C -2.00 0.36 6.54

Relaxed: C7H2S2, CH2S2, 2 C2S and H2
Energy released: 1723 kcal/mol, ±2%

Heated to 2200 K, 1.5 ps at each temperature: C11H2S4, CH2S2 and H2